**Enthalpies of isomers, calculated (isolated molecules, 298.15 K)**

C6H14O2Si (±0.008 eV):

{"isomer": "C=CC[C@@H](O)[C@H](O)C[SiH3]", "relative_enthalpy_ev": 0.000}
{"isomer": "C=CC[C@@H](O)[C@@H](O)C[SiH3]", "relative_enthalpy_ev": 0.091}

C18H23ClN4O (±0.015 eV):

{"isomer": "C[C@@H]([C@@H]1CCC[C@@H]2CCO[C@H]21)n1cc(Cc2cncnc2)nc1Cl", "relative_enthalpy_ev": 0.000}
{"isomer": "C[C@@H]([C@@H]1CCC[C@@H]2CCO[C@@H]21)n1cc(Cc2cncnc2)nc1Cl", "relative_enthalpy_ev": 0.003}
{"isomer": "C[C@@H]([C@H]1CCC[C@@H]2CCO[C@@H]21)n1cc(Cc2cncnc2)nc1Cl", "relative_enthalpy_ev": 0.139}
{"isomer": "C[C@@H]([C@@H]1CCC[C@H]2CCO[C@@H]21)n1cc(Cc2cncnc2)nc1Cl", "relative_enthalpy_ev": 0.186}

C10H19N (±0.009 eV):

{"isomer": "C1CCC[C@@H]2CNC[C@H]2CC1", "relative_enthalpy_ev": 0.000}
{"isomer": "C1CCC[C@H]2CNC[C@H]2CC1", "relative_enthalpy_ev": 0.056}

C11H13NO4 (±0.03 eV):

{"isomer": "CC(=O)OCOC(=O)c1cccc(CN)c1", "relative_enthalpy_ev": 0.000}
{"isomer": "CC(=O)ON[C@@H](C(=O)O)c1ccc(C)cc1", "relative_enthalpy_ev": 1.058}

C7H9NO (±0.018 eV):

{"isomer": "N#CC1CCC(=O)CC1", "relative_enthalpy_ev": 0.000}
{"isomer": "N#CC[C@@H]1CCCC1=O", "relative_enthalpy_ev": 0.085}
{"isomer": "N#C[C@@H]1CCCCC1=O", "relative_enthalpy_ev": 0.090}
{"isomer": "CCn1ccc(=O)cc1", "relative_enthalpy_ev": 0.290}
{"isomer": "CC(=O)Cn1cccc1", "relative_enthalpy_ev": 0.432}
{"isomer": "NC[C@@H]1C=CC=CC1=O", "relative_enthalpy_ev": 0.820}
{"isomer": "C=C[C@@H]1C[C@@H](C#N)CO1", "relative_enthalpy_ev": 1.226}
{"isomer": "C=C[C@@H]1CO[C@@H](C#N)C1", "relative_enthalpy_ev": 1.322}
{"isomer": "C#C[C@@H]1CCN(C=O)C1", "relative_enthalpy_ev": 1.631}
{"isomer": "CC#C[C@@H]1NC(=O)[C@@H]1C", "relative_enthalpy_ev": 1.783}
{"isomer": "C#C[C@@H]1CC[C@@H](N)C1=O", "relative_enthalpy_ev": 1.816}
{"isomer": "C#CN1CC[C@@H](C=O)C1", "relative_enthalpy_ev": 2.553}

C12H16ClN5O3 (±0.04 eV):

{"isomer": "COC(=O)[C@@]1([C@@H](N)NC(C)=O)CCc2ncnc(Cl)c2N1", "relative_enthalpy_ev": 0.000}
{"isomer": "CC(C)CN(CCl)c1n[nH]c(OC(=O)c2c[nH]cn2)c1O", "relative_enthalpy_ev": 1.872}

C9H12OS (±0.009 eV):

{"isomer": "C[C@@H](c1ccccc1)[S@](C)=O", "relative_enthalpy_ev": 0.000}
{"isomer": "C[C@@H](c1ccccc1)[S@@](C)=O", "relative_enthalpy_ev": 0.003}

C8H9N (±0.008 eV):

{"isomer": "CC#C[C@@H]1N[C@@H]1C#CC", "relative_enthalpy_ev": 0.000}
{"isomer": "CC#C[C@@H]1N[C@H]1C#CC", "relative_enthalpy_ev": 0.021}